Enthalpies of isomers (computed, gas phase, 298.15 K):

C7H10N2O3 (±0.2 kcal/mol)

isomer,ΔH relative to the lowest isomer listed (kcal/mol)
CC(=O)N[C@@H]1C(=O)N[C@@H]1C(C)=O,0.0
CC(=O)N[C@@H]1C(=O)N[C@H]1C(C)=O,0.0

C9H13NO (±0.5 kcal/mol)

isomer,ΔH relative to the lowest isomer listed (kcal/mol)
CC(=O)[C@@H]1CCC[C@@H](C#N)C1,0.0
C=Cc1nc(C(C)(C)C)co1,15.4
N#CC[C@@H]1CCC=C[C@H]1CO,17.4
C#C[C@@H]1CCN(CC)C(=O)C1,32.5
C#C[C@@H](C=C)OC/C=C/CN,89.7
C#C[C@@H](C=C)O/C=C/N(C)C,97.6

C14H24F3NO3 (±0.3 kcal/mol)

isomer,ΔH relative to the lowest isomer listed (kcal/mol)
CC(C)N1COC[C@@H]2C[C@@H](CCO)[C@@](CO)(C(F)(F)F)[C@@H]21,0.0
CC(C)N1COC[C@@H]2C[C@H](CCO)[C@@](CO)(C(F)(F)F)[C@@H]21,0.7
CC(C)N1COC[C@@H]2C[C@@H](CCO)[C@](CO)(C(F)(F)F)[C@@H]21,4.4
CC(C)N1COC[C@@H]2C[C@@H](CCO)[C@@](CO)(C(F)(F)F)[C@H]21,6.6

C8H15NO2 (±0.2 kcal/mol)

isomer,ΔH relative to the lowest isomer listed (kcal/mol)
CC(=O)OC/N=C/CC(C)C,0.0
CC(=O)OC/N=C\CC(C)C,3.7

C14H19N3O2S (±0.3 kcal/mol)

isomer,ΔH relative to the lowest isomer listed (kcal/mol)
C(=N\[C@@H]1CO[C@]23SCOCC[C@H]2C[C@@H]3C1)/c1cc[nH]n1,0.0
C(=N/[C@@H]1CO[C@@]23SCOCC[C@H]2C[C@H]3C1)/c1cc[nH]n1,5.5
C(=N/[C@@H]1CO[C@]23SCOCC[C@H]2C[C@H]3C1)/c1cc[nH]n1,16.2
C(=N\[C@@H]1CO[C@@]23SCOCC[C@H]2C[C@@H]3C1)/c1cc[nH]n1,28.3

C7H15NO2Si (±0.2 kcal/mol)

isomer,ΔH relative to the lowest isomer listed (kcal/mol)
C[Si](C)(C)/C=C/[C@@H](O)C(N)=O,0.0
C[Si](C)(C)/C=C\[C@@H](O)C(N)=O,1.6